Calculated forces (±0.2 kcal/mol/Å), one bond to hydrogen stretched or pressed. Atoms in the order of the SMILES, hydrogens last

molecule	bond	relaxed length (Å)	length (Å)	force on H, away from its neighbour (kcal/mol/Å)	energy above the relaxed shape (kcal/mol)
COC(=O)CO[SiH2]c1ccc(OC)cc1	C5–H20	1.094	1.203	-58.0	3.5
C=C[C@@H](CN)S/C=C\SC	C8–H20	1.084	1.410	-105.9	23.5
FC(F)(F)c1ccc([C@@H]2C[C@H]2CCl)cc1	C9–H18	1.082	1.298	-93.6	12.4